# Conformers, calculated (isolated molecules, atoms numbered as in the SMILES, hydrogens last, from a machine-learned potential, ±0.1 kcal/mol)

## OB(O)[C@@H]1CC[C@@H](C(F)F)[C@H]2N[C@@H]21

conformer,shape,relative energy (kcal/mol)
1,H14-O1-B2-O3 177°; O1-B2-O3-H15 0°; O1-B2-C4-C5 121°; C6-C7-C8-F9 -176°; hydrogen bond O1-H···N12 1.99 Å,0.00
2,H14-O1-B2-O3 178°; O1-B2-O3-H15 0°; O1-B2-C4-C5 121°; C6-C7-C8-F9 63°; hydrogen bond O1-H···N12 2.00 Å,0.00
3,H14-O1-B2-O3 0°; O1-B2-O3-H15 0°; O1-B2-C4-C5 108°; C6-C7-C8-F9 -54°,6.80
4,H14-O1-B2-O3 -3°; O1-B2-O3-H15 3°; O1-B2-C4-C5 28°; C6-C7-C8-F9 -63°,7.11
5,H14-O1-B2-O3 -1°; O1-B2-O3-H15 0°; O1-B2-C4-C5 116°; C6-C7-C8-F9 -66°,7.32

## OB(O)[C@@H]1CC[C@@H](C(F)F)[C@H]2N[C@H]21

conformer,shape,relative energy (kcal/mol)
1,H14-O1-B2-O3 -1°; O1-B2-O3-H15 -178°; O1-B2-C4-C5 156°; C6-C7-C8-F9 -59°,0.00
2,H14-O1-B2-O3 -177°; O1-B2-O3-H15 1°; O1-B2-C4-C5 -172°; C6-C7-C8-F9 -60°,0.98
3,H14-O1-B2-O3 -1°; O1-B2-O3-H15 -179°; O1-B2-C4-C5 157°; C6-C7-C8-F9 -177°,2.55
4,H14-O1-B2-O3 -1°; O1-B2-O3-H15 1°; O1-B2-C4-C5 143°; C6-C7-C8-F9 -59°,2.68
5,H14-O1-B2-O3 179°; O1-B2-O3-H15 1°; O1-B2-C4-C5 131°; C6-C7-C8-F9 -175°,3.82

## OB(O)[C@@H]1CC[C@@H](/C=N/c2cccnn2)O1

conformer,shape,relative energy (kcal/mol)
1,H17-O1-B2-O3 -179°; O1-B2-O3-H18 0°; O1-B2-C4-C5 112°; C6-C7-C8-N9 -107°; C8-N9-C10-C11 -149°; hydrogen bond O1-H···O16 2.15 Å,0.00
2,H17-O1-B2-O3 180°; O1-B2-O3-H18 1°; O1-B2-C4-C5 120°; C6-C7-C8-N9 -103°; C8-N9-C10-C11 145°; hydrogen bond O1-H···O16 2.12 Å,0.91
3,H17-O1-B2-O3 -179°; O1-B2-O3-H18 180°; O1-B2-C4-C5 110°; C6-C7-C8-N9 108°; C8-N9-C10-C11 149°; hydrogen bond O1-H···O16 2.15 Å,4.20
4,H17-O1-B2-O3 -2°; O1-B2-O3-H18 -1°; O1-B2-C4-C5 83°; C6-C7-C8-N9 -110°; C8-N9-C10-C11 -152°,7.56

## OB(O)[C@@H]1CC[C@H](/C=N/c2cccnn2)O1

conformer,shape,relative energy (kcal/mol)
1,H17-O1-B2-O3 -180°; O1-B2-O3-H18 0°; O1-B2-C4-C5 108°; C6-C7-C8-N9 28°; C8-N9-C10-C11 -145°; hydrogen bond O1-H···O16 2.19 Å,0.00
2,H17-O1-B2-O3 0°; O1-B2-O3-H18 0°; O1-B2-C4-C5 95°; C6-C7-C8-N9 109°; C8-N9-C10-C11 -141°,6.56
3,H17-O1-B2-O3 6°; O1-B2-O3-H18 0°; O1-B2-C4-C5 101°; C6-C7-C8-N9 34°; C8-N9-C10-C11 -138°,6.76
4,H17-O1-B2-O3 -1°; O1-B2-O3-H18 -1°; O1-B2-C4-C5 87°; C6-C7-C8-N9 114°; C8-N9-C10-C11 -142°,6.86
5,H17-O1-B2-O3 -3°; O1-B2-O3-H18 -1°; O1-B2-C4-C5 87°; C6-C7-C8-N9 107°; C8-N9-C10-C11 149°,7.44

## OB(O)[C@@H]1CC[C@H](/C=N\c2cccnn2)O1

conformer,shape,relative energy (kcal/mol)
1,H17-O1-B2-O3 1°; O1-B2-O3-H18 -180°; O1-B2-C4-C5 -63°; C6-C7-C8-N9 103°; C8-N9-C10-C11 137°; hydrogen bond O3-H···O16 2.13 Å,0.00
2,H17-O1-B2-O3 -180°; O1-B2-O3-H18 0°; O1-B2-C4-C5 111°; C6-C7-C8-N9 176°; C8-N9-C10-C11 122°; hydrogen bond O1-H···O16 2.16 Å,3.54
3,H17-O1-B2-O3 -1°; O1-B2-O3-H18 -1°; O1-B2-C4-C5 91°; C6-C7-C8-N9 49°; C8-N9-C10-C11 -139°,7.58

## OB(O)[C@@H]1CC[C@@H](N[C@H]2CCCN2)CS1

conformer,shape,relative energy (kcal/mol)
1,H16-O1-B2-O3 0°; O1-B2-O3-H17 178°; O1-B2-C4-C5 -22°; C6-C7-N8-C9 -142°; C7-N8-C9-C10 176°; B2 on C4 equatorial; N8 on C7 equatorial,0.00
2,H16-O1-B2-O3 1°; O1-B2-O3-H17 178°; O1-B2-C4-C5 -35°; C6-C7-N8-C9 -167°; C7-N8-C9-C10 158°; B2 on C4 axial; N8 on C7 axial,0.37
3,H16-O1-B2-O3 178°; O1-B2-O3-H17 1°; O1-B2-C4-C5 148°; C6-C7-N8-C9 -168°; C7-N8-C9-C10 155°; B2 on C4 axial; N8 on C7 axial,0.40
4,H16-O1-B2-O3 -1°; O1-B2-O3-H17 178°; O1-B2-C4-C5 86°; C6-C7-N8-C9 -60°; C7-N8-C9-C10 -172°; B2 on C4 equatorial; N8 on C7 equatorial,4.59
5,H16-O1-B2-O3 178°; O1-B2-O3-H17 -179°; O1-B2-C4-C5 166°; C6-C7-N8-C9 91°; C7-N8-C9-C10 -177°; B2 on C4 equatorial; N8 on C7 equatorial,4.79